Conformers of CC(=O)[C@@H]1CCC[C@@]2(C)[C@H](S)CS[C@H]12, calculated (gas phase, atoms numbered as in the SMILES, hydrogens last, machine-learned potential, ±0.1 kcal/mol)

conformer,shape,energy above the lowest (kcal/mol)
1,C1-C2-C4-C5 -171°; C8-C10-S11-H29 -73°; C2 on C4 axial; C9 on C8 axial; C10 on C8 equatorial; S13 on C14 equatorial,0.00
2,C1-C2-C4-C5 -172°; C8-C10-S11-H29 74°; C2 on C4 axial; C9 on C8 axial; C10 on C8 equatorial; S13 on C14 equatorial,0.44
3,C1-C2-C4-C5 -172°; C8-C10-S11-H29 166°; C2 on C4 axial; C9 on C8 axial; C10 on C8 equatorial; S13 on C14 equatorial,0.72
4,C1-C2-C4-C5 -48°; C8-C10-S11-H29 -74°; C2 on C4 axial; C9 on C8 axial; C10 on C8 equatorial; S13 on C14 equatorial,4.12
5,C1-C2-C4-C5 -146°; C8-C10-S11-H29 -70°,4.18